## Calculated geometry and vibrations of NN[C@]1(CCCc2cc3c(nn2)CCC3)CCC[C@@H]2CNCN[C@@H]21, C18H30N6 (gas phase, Å, at the energy minimum)

Harmonic vibrations (cm^-1): 12, 28, 52, 63, 81, 113, 122, 136, 155, 167, 193, 195, 222, 237, 241, 269, 271, 287, 303, 326, 346, 354, 365, 377, 389, 421, 441, 457, 489, 496, 528, 564, 569, 592, 619, 630, 648, 685, 728, 735, 758, 772, 780, 801, 825, 829, 857, 868, 880, 885, 900, 912, 915, 924, 938, 940, 955, 972, 978, 1006, 1016, 1019, 1034, 1039, 1053, 1061, 1080, 1093, 1104, 1115, 1124, 1129, 1135, 1147, 1151, 1153, 1164, 1175, 1183, 1192, 1208, 1218, 1232, 1240, 1247, 1275, 1279, 1289, 1302, 1302, 1310, 1316, 1334, 1337, 1343, 1345, 1351, 1360, 1364, 1371, 1372, 1384, 1388, 1395, 1397, 1405, 1407, 1413, 1463, 1477, 1480, 1483, 1483, 1486, 1488, 1497, 1499, 1500, 1503, 1508, 1509, 1512, 1513, 1587, 1657, 1673, 2993, 3010, 3015, 3026, 3028, 3034, 3036, 3037, 3038, 3044, 3047, 3060, 3062, 3067, 3079, 3085, 3087, 3094, 3100, 3104, 3105, 3120, 3127, 3127, 3181, 3466, 3491, 3500, 3506, 3572
Zero-point energy: 303.8 kcal/mol
Entropy at 298.15 K (vibrations below 60 cm^-1 counted as 60): 627.2 J/(mol K)
Rotational constants (GHz): 0.420, 0.160, 0.139

54
NN[C@]1(CCCc2cc3c(nn2)CCC3)CCC[C@@H]2CNCN[C@@H]21 C18H30N6
H -1.0691 -4.6876 0.8445
H -1.8103 -2.2873 0.9212
C 1.0526 -1.4039 1.1634
H 3.7216 -3.1326 1.5179
H 2.4549 0.0482 1.8744
H 1.2193 5.1480 -1.1851
C -1.3365 3.9009 -3.0223
H -1.4435 0.3034 1.8295
N -1.9302 2.0090 -1.4958
C -0.0238 -1.4666 0.0524
C -0.0757 4.7803 -2.9407
N 2.2111 -2.1746 0.6730
C 0.1707 4.9939 -1.4325
C -0.4462 -1.2123 -2.3016
C -1.0321 -2.6217 0.2248
H 0.4142 3.5471 1.1586
C 0.2342 -3.5774 2.1905
H 1.1605 -4.1379 2.3126
H -0.3852 5.8614 -1.0680
H -2.2424 4.5114 -3.0277
N 0.5800 -1.4810 -1.2831
H 2.5368 -1.7168 -0.1708
C -0.4019 3.7447 -0.8264
C -1.2681 3.1220 -1.7381
H 1.1078 1.8509 2.5245
C -0.2371 3.1458 0.3932
H -0.5898 -0.5397 0.0958
C -0.8473 1.2105 1.9169
H -1.3167 1.8181 2.6955
H 0.9572 -2.4077 -1.4446
H -0.4493 -3.9234 2.9681
H 0.4386 -4.1613 0.1195
H 0.5409 0.4221 3.3367
N 3.2609 -2.2428 1.6452
C -1.6946 -2.8914 -1.1372
C 0.5877 0.9035 2.3588
H -2.6898 -3.3143 -1.0016
H -1.1106 -3.6380 -1.6848
H 3.9540 -1.5200 1.4877
N -1.7815 -1.7006 -1.9732
C 1.4599 0.0603 1.4229
H -1.3667 3.2564 -3.8972
C -0.3591 -3.8586 0.8012
H 0.7686 4.2351 -3.3634
C -0.9534 1.9554 0.6142
H -0.5225 -0.1382 -2.4674
H -0.1034 -1.6803 -3.2265
H 1.2191 -1.9605 3.2354
C 0.5121 -2.0879 2.4158
H -0.4120 -1.5833 2.7061
H 1.5573 0.5523 0.4489
N -1.7640 1.4219 -0.2991
H -0.1753 5.7166 -3.4842
H -2.2818 -0.9716 -1.4778